## Calculated reaction enthalpies from bond strengths (isolated molecules, 298.15 K, bond dissociation enthalpies in kJ/mol, from a machine-learned potential, ±2 kJ/mol)

CC(=O)C=C(O)CC#N + Br (hydrogen bromide) -> CC(=O)Br + C=C(O)CC#N: ΔH 54 kJ/mol
  broken: C-C in CC(=O)C=C(O)CC#N 456, Br-H in Br (hydrogen bromide) 365
  formed: C-Br in CC(=O)Br 290, C-H in C=C(O)CC#N 477

CC(=O)C=C(O)CN + F (hydrogen fluoride) -> NCC(O)=CF + CC=O (acetaldehyde): ΔH 133 kJ/mol
  broken: C-C in CC(=O)C=C(O)CN 453, F-H in F (hydrogen fluoride) 570
  formed: C-F in NCC(O)=CF 517, C-H in CC=O (acetaldehyde) 373

CC(=O)C=C(O)F + N (ammonia) -> NO (hydroxylamine) + CC(=O)C=CF: ΔH 255 kJ/mol
  broken: O-C in CC(=O)C=C(O)F 542, N-H in N (ammonia) 449
  formed: O-N in NO (hydroxylamine) 266, C-H in CC(=O)C=CF 470

CC(=O)C=C(O)O + N (ammonia) -> NC(=O)C=C(O)O + C (methane): ΔH -50 kJ/mol
  broken: C-C in CC(=O)C=C(O)O 371, N-H in N (ammonia) 449
  formed: C-N in NC(=O)C=C(O)O 432, C-H in C (methane) 438